## Calculated reaction enthalpies from bond strengths (isolated molecules, 298.15 K, bond dissociation enthalpies in kJ/mol, machine-learned potential, ±3 kJ/mol)

CN(C)C(O)C(=O)OCS(C)(=O)=O + hydrogen peroxide, OO → CN(C)C(O)C(=O)O + CS(=O)(=O)COO; broken C-O in CN(C)C(O)C(=O)OCS(C)(=O)=O 424.5, O-O in hydrogen peroxide, OO 209.5; formed C-O in CN(C)C(O)C(=O)O 466.5, O-O in CS(=O)(=O)COO 197.9; ΔH 634.0 - 664.4 = -30.4 kJ/mol